Electron affinities of radicals (computed, isolated molecules, 298.15 K, machine-learned potential, ±0.5 kcal/mol)

| radical | anion | electron affinity (kcal/mol) |
| --- | --- | --- |
| [NH]C1CC(F)CCC1=O | [NH-]C1CC(F)CCC1=O | 37.6 |
| N[C]1CC(F)CCC1=O | N[C-]1CC(F)CCC1=O | 29.7 |
| NC1CC(F)C[CH]C1=O | NC1CC(F)C[CH-]C1=O | 47.9 |
| [NH]C1CC(O)CCC1=O | [NH-]C1CC(O)CCC1=O | 46.9 |
| N[C]1CC(O)CCC1=O | N[C-]1CC(O)CCC1=O | 26.9 |
| NC1CC([O])CCC1=O | NC1CC([O-])CCC1=O | 56.9 |
| NC1CC(O)C[CH]C1=O | NC1CC(O)C[CH-]C1=O | 45.7 |
| [NH]C1CCC(=O)C(F)C1 | [NH-]C1CCC(=O)C(F)C1 | 36.0 |
| NC1C[CH]C(=O)C(F)C1 | NC1C[CH-]C(=O)C(F)C1 | 45.4 |
| NC1CCC(=O)[C](F)C1 | NC1CCC(=O)[C-](F)C1 | 38.9 |
| NC1C[CH]C(=O)C(O)C1 | NC1C[CH-]C(=O)C(O)C1 | 48.5 |
| NC1CCC(=O)[C](O)C1 | NC1CCC(=O)[C-](O)C1 | 31.7 |
| NC1CCC(=O)C([O])C1 | NC1CCC(=O)C([O-])C1 | 60.3 |
| NC1C[CH]C(=O)C(S)C1 | NC1C[CH-]C(=O)C(S)C1 | 49.2 |
| NC1CCC(=O)[C](S)C1 | NC1CCC(=O)[C-](S)C1 | 40.1 |
| NC1CCC(=O)C([S])C1 | NC1CCC(=O)C([S-])C1 | 58.9 |
| [NH]C1CCC(=O)CC1 | [NH-]C1CCC(=O)CC1 | 30.3 |
| NC1C[CH]C(=O)CC1 | NC1C[CH-]C(=O)CC1 | 38.6 |
| [NH]C1CCCCC1=O | [NH-]C1CCCCC1=O | 28.6 |
| N[C]1CCCCC1=O | N[C-]1CCCCC1=O | 23.3 |
| NC1CCC[CH]C1=O | NC1CCC[CH-]C1=O | 41.4 |
| [NH]CC1CCC(=O)CC1 | [NH-]CC1CCC(=O)CC1 | 24.1 |
| NCC1C[CH]C(=O)CC1 | NCC1C[CH-]C(=O)CC1 | 38.8 |